**Calculated geometry (isolated molecules, Å, at the energy minimum)**

**CC(=O)N[C@H](F)[P@](C)[C@]1(NO)CCCO1, C8H16FN2O3P**

31
CC(=O)N[C@H](F)[P@](C)[C@]1(NO)CCCO1 C8H16FN2O3P
C -2.7999 -3.1947 0.8062
C -2.3165 -1.9856 1.5658
O -2.7615 -1.6653 2.6483
N -1.2959 -1.3004 0.9548
C -0.7307 -0.1434 1.5328
F -1.4053 1.0036 1.0662
P 1.1078 -0.0496 1.2680
C 1.4059 1.5729 2.0654
C 1.1709 0.3753 -0.5727
N 2.5043 0.0796 -1.1236
O 3.4697 0.6940 -0.2504
C 0.7500 1.7653 -1.0275
C 0.2574 1.4864 -2.4465
C -0.4312 0.1457 -2.2705
O 0.3108 -0.5408 -1.2398
H -3.8306 -3.3913 1.0816
H -2.7195 -3.0618 -0.2709
H -2.1939 -4.0533 1.0930
H -0.9741 -1.5631 0.0382
H -0.9188 -0.1784 2.6060
H 1.2407 1.4584 3.1365
H 0.7513 2.3562 1.6897
H 2.4450 1.8487 1.9037
H 2.6515 -0.9167 -0.9816
H 3.9880 1.2288 -0.8547
H 1.5860 2.4589 -0.9801
H -0.0608 2.1390 -0.4079
H 1.0989 1.3931 -3.1292
H -0.4221 2.2503 -2.8169
H -1.4597 0.2680 -1.9240
H -0.4176 -0.4797 -3.1598

Rotational constants (GHz): 0.841, 0.370, 0.323

**CC(=O)N[C@H](F)[P@@](C)[C@@]1(NO)CCCO1, C8H16FN2O3P**

31
CC(=O)N[C@H](F)[P@@](C)[C@@]1(NO)CCCO1 C8H16FN2O3P
C -1.0429 -1.7221 3.2925
C -0.9395 -2.3432 1.9236
O -1.5265 -3.3616 1.6168
N -0.1235 -1.6664 1.0540
C 0.1358 -2.1371 -0.2468
F 1.4298 -2.7056 -0.3004
P 0.0152 -0.8924 -1.6317
C -1.7748 -0.5341 -1.4559
C 0.6978 0.6507 -0.7884
N 1.8867 0.2602 -0.0223
O 2.8439 -0.3057 -0.9202
C 0.9368 1.7563 -1.8225
C 0.6714 3.0285 -1.0244
C -0.4705 2.5708 -0.1374
O -0.1575 1.2140 0.2002
H -0.3082 -2.1947 3.9431
H -0.8529 -0.6509 3.2739
H -2.0321 -1.9199 3.6928
H 0.3340 -0.8159 1.3398
H -0.5633 -2.9480 -0.4483
H -2.3364 -1.4032 -1.7959
H -2.0456 -0.2948 -0.4298
H -2.0361 0.3028 -2.1033
H 2.3351 1.1092 0.3115
H 2.8171 -1.2414 -0.6893
H 1.9357 1.6692 -2.2428
H 0.2188 1.6691 -2.6413
H 0.4097 3.8802 -1.6476
H 1.5353 3.3013 -0.4175
H -0.5710 3.1239 0.7931
H -1.4223 2.6007 -0.6753

Rotational constants (GHz): 0.792, 0.396, 0.355

**CC(=O)N[C@H](N)[C@H]1O[C@@H]([Si](C)(C)C)COC[C@H]1N(C)C, C13H29N3O3Si**

49
CC(=O)N[C@H](N)[C@H]1O[C@@H]([Si](C)(C)C)COC[C@H]1N(C)C C13H29N3O3Si
C 3.0669 -0.7817 -2.1718
C 1.9998 0.2860 -2.1482
O 1.2120 0.4227 -3.0704
N 1.9921 1.0677 -1.0353
C 0.9003 1.9768 -0.7433
N 1.3240 3.2671 -0.2432
C -0.1116 1.3650 0.2319
O -0.3988 0.0618 -0.2428
C -1.6970 -0.4103 0.1250
Si -2.2819 -1.4151 -1.3806
C -0.9953 -2.7193 -1.7284
C -2.4031 -0.2375 -2.8151
C -3.9331 -2.1967 -0.9775
C -1.6690 -1.1941 1.4310
O -0.7969 -0.6888 2.4286
C -0.7479 0.7128 2.5945
C 0.2929 1.4089 1.7057
N 1.6917 1.0212 1.9296
C 2.2142 1.5671 3.1715
C 1.9859 -0.4107 1.8596
H 3.8386 -0.6277 -1.4202
H 3.5155 -0.8085 -3.1607
H 2.5888 -1.7445 -1.9927
H 2.5681 0.8074 -0.2533
H 0.3845 2.1140 -1.6912
H 1.8216 3.7660 -0.9682
H 1.9713 3.1277 0.5237
H -1.0181 1.9777 0.1478
H -2.3614 0.4563 0.2415
H -0.0348 -2.2393 -1.9195
H -1.2637 -3.2962 -2.6149
H -0.8769 -3.4181 -0.8992
H -1.4187 0.1854 -3.0257
H -2.7485 -0.7515 -3.7135
H -3.0985 0.5782 -2.6103
H -3.8546 -2.8763 -0.1275
H -4.6810 -1.4402 -0.7337
H -4.3087 -2.7710 -1.8258
H -2.6956 -1.2524 1.8142
H -1.3149 -2.2126 1.2660
H -1.7301 1.1714 2.4297
H -0.4885 0.8758 3.6412
H 0.2408 2.4687 1.9751
H 2.0628 2.6461 3.1981
H 1.7517 1.1284 4.0661
H 3.2845 1.3692 3.2242
H 3.0688 -0.5312 1.7764
H 1.5063 -0.8476 0.9885
H 1.6457 -0.9585 2.7432

Rotational constants (GHz): 0.388, 0.271, 0.203